Computed positions (Å), relaxed molecules. Atoms in the order of the SMILES, hydrogens last

**COCC[C@H](N=O)c1ccc([N+](=O)[O-])cc1**

C1: at (0.805, 1.935, 2.869)
O2: at (0.873, 2.087, 1.469)
C3: at (-0.410, 2.040, 0.881)
C4: at (-0.260, 2.210, -0.616)
C5: at (0.711, 1.195, -1.193)
N6: at (0.909, 1.314, -2.682)
O7: at (0.185, 2.118, -3.213)
C8: at (0.312, -0.234, -0.932)
C9: at (1.042, -1.025, -0.047)
C10: at (0.655, -2.332, 0.220)
C11: at (-0.472, -2.828, -0.415)
N12: at (-0.892, -4.207, -0.135)
O13: at (-1.899, -4.617, -0.693)
O14: at (-0.210, -4.859, 0.641)
C15: at (-1.218, -2.070, -1.305)
C16: at (-0.816, -0.767, -1.558)
H17: at (0.347, 0.978, 3.138)
H18: at (0.225, 2.743, 3.324)
H19: at (1.822, 1.967, 3.249)
H20: at (-0.890, 1.081, 1.115)
H21: at (-1.041, 2.837, 1.289)
H22: at (0.098, 3.214, -0.839)
H23: at (-1.237, 2.103, -1.088)
H24: at (1.711, 1.354, -0.788)
H25: at (1.912, -0.610, 0.442)
H26: at (1.205, -2.961, 0.902)
H27: at (-2.086, -2.501, -1.779)
H28: at (-1.384, -0.162, -2.253)

Angles: C1–O2–C3 111°, O2–C3–C4 109°, C3–C4–C5 111°, C4–C5–N6 114°, C4–C5–C8 114°, N6–C5–C8 106°, C5–N6–O7 114°, C5–C8–C9 121°, C5–C8–C16 120°, C9–C8–C16 119°, C8–C9–C10 121°, C9–C10–C11 118°, C10–C11–N12 119°, C10–C11–C15 122°, N12–C11–C15 119°, C11–N12–O13 118°, C11–N12–O14 118°, O13–N12–O14 125°, C11–C15–C16 118°, C8–C16–C15 121°

C5 [C@H]: H24, N6, C8 anticlockwise seen from C4

**C[Si](C)(C)C/N=C\c1ccco1**

C1: at (0.161, 1.224, -3.024)
Si2: at (0.465, 1.177, -1.184)
C3: at (-1.157, 1.303, -0.268)
C4: at (1.603, 2.567, -0.674)
C5: at (1.325, -0.455, -0.754)
N6: at (0.473, -1.569, -1.109)
C7: at (-0.286, -2.143, -0.258)
C8: at (-0.505, -1.927, 1.164)
C9: at (-1.351, -2.602, 1.997)
C10: at (-1.223, -2.004, 3.285)
C11: at (-0.312, -1.009, 3.141)
O12: at (0.137, -0.944, 1.862)
H13: at (-0.346, 2.144, -3.316)
H14: at (-0.458, 0.381, -3.331)
H15: at (1.099, 1.167, -3.577)
H16: at (-1.797, 0.445, -0.480)
H17: at (-1.696, 2.202, -0.571)
H18: at (-1.003, 1.348, 0.811)
H19: at (1.178, 3.536, -0.941)
H20: at (1.774, 2.563, 0.403)
H21: at (2.573, 2.485, -1.167)
H22: at (1.646, -0.443, 0.289)
H23: at (2.216, -0.510, -1.384)
H24: at (-0.906, -2.953, -0.637)
H25: at (-1.983, -3.425, 1.714)
H26: at (-1.736, -2.273, 4.190)
H27: at (0.109, -0.292, 3.821)

Angles: C1–Si2–C3 110°, C1–Si2–C4 110°, C1–Si2–C5 109°, C3–Si2–C4 110°, C3–Si2–C5 110°, C4–Si2–C5 108°, Si2–C5–N6 110°, C5–N6–C7 122°, N6–C7–C8 132°, C7–C8–C9 128°, C7–C8–O12 122°, C9–C8–O12 110°, C8–C9–C10 107°, C9–C10–C11 106°, C10–C11–O12 111°, C8–O12–C11 107°

N6=C7 Z: C5 and C8 on the same side